Calculated bonds broken and formed (gas phase, 298.15 K, bond dissociation enthalpies in kcal/mol, machine-learned potential, ±0.5 kcal/mol):

O=C(Br)C(=O)[N+](=O)[O-] + hydrogen, [H][H] -> O=[NH+][O-] + O=CC(=O)Br: ΔH -13.2 kcal/mol
  broken: N-C in O=C(Br)C(=O)[N+](=O)[O-] 41.7, H-H in hydrogen, [H][H] 104.1
  formed: N-H in O=[NH+][O-] 70.4, C-H in O=CC(=O)Br 88.6